Computed bond lengths and angles of F[C@@H]1CN[C@@H](C(F)(F)F)[C@@H]2CC[C@H]21 (isolated molecules, atoms numbered as in the SMILES, hydrogens last)

bond,length (Å)
F1-C2,1.390
C2-C3,1.531
C3-N4,1.466
N4-C5,1.461
C5-C6,1.512
C6-F7,1.339
C6-F8,1.331
C6-F9,1.343
C5-C10,1.509
C10-C11,1.540
C11-C12,1.560
C12-C13,1.542
C13-C2,1.495
C13-C10,1.527

angle,value (degrees)
F1-C2-C3,107.6
F1-C2-C13,112.6
C3-C2-C13,105.6
C2-C3-N4,111.9
C3-N4-C5,114.9
N4-C5-C6,109.1
N4-C5-C10,104.7
C6-C5-C10,113.1
C5-C6-F7,110.2
C5-C6-F8,113.2
C5-C6-F9,111.3
F7-C6-F8,107.5
F7-C6-F9,107.3
F8-C6-F9,107.3